# Computed conformers of CC(=O)NCc1ccc(N)cc1 (gas phase, atoms numbered as in the SMILES, hydrogens last, from a machine-learned potential, ±0.004 eV)

| conformer | shape | ΔE (eV) |
| --- | --- | --- |
| 1 | C1-C2-N4-C5 173°; C2-N4-C5-C6 -91°; N4-C5-C6-C7 72°; C8-C9-N10-H21 27° | 0.000 |
| 2 | C1-C2-N4-C5 177°; C2-N4-C5-C6 -93°; N4-C5-C6-C7 70°; C8-C9-N10-H21 28° | 0.000 |
| 3 | C1-C2-N4-C5 174°; C2-N4-C5-C6 -91°; N4-C5-C6-C7 -106°; C8-C9-N10-H21 156° | 0.003 |
| 4 | C1-C2-N4-C5 -179°; C2-N4-C5-C6 -163°; N4-C5-C6-C7 77°; C8-C9-N10-H21 157° | 0.022 |
| 5 | C1-C2-N4-C5 -178°; C2-N4-C5-C6 -174°; N4-C5-C6-C7 82°; C8-C9-N10-H21 157° | 0.023 |